Conformers of COc1ccccc1C(N)=O, computed (gas phase, atoms numbered as in the SMILES, hydrogens last, machine-learned potential, ±0.1 kcal/mol)

conformer: shape | ΔE (kcal/mol)
- 1: C1-O2-C3-C4 0°; C7-C8-C9-N10 -179°; C8-C9-N10-H19 0° | 0.00
- 2: C1-O2-C3-C4 79°; C7-C8-C9-N10 171°; C8-C9-N10-H19 -175° | 2.05
- 3: C1-O2-C3-C4 -85°; C7-C8-C9-N10 -51°; C8-C9-N10-H19 -174° | 5.37